Geometry of CSCSCCc1ccccc1, C10H14S2 (computed, isolated molecules, Å, at the energy minimum)

Rotational constants (GHz): 1.056, 0.524, 0.434

26
CSCSCCc1ccccc1
C -3.726 1.133 -0.388
S -2.409 0.344 0.549
C -1.453 -0.352 -0.806
S -0.704 0.829 -1.963
C 0.274 1.880 -0.866
C 1.677 1.359 -0.547
C 1.651 0.040 0.173
C 1.980 -1.142 -0.486
C 1.862 -2.371 0.156
C 1.413 -2.431 1.470
C 1.094 -1.255 2.143
C 1.216 -0.030 1.498
H -4.333 0.389 -0.901
H -4.345 1.673 0.323
H -3.307 1.831 -1.109
H -0.694 -0.982 -0.348
H -2.094 -0.976 -1.428
H 0.340 2.839 -1.379
H -0.309 2.030 0.044
H 2.183 2.108 0.068
H 2.242 1.261 -1.474
H 2.312 -1.099 -1.515
H 2.114 -3.280 -0.372
H 1.314 -3.385 1.968
H 0.748 -1.293 3.166
H 0.954 0.881 2.022